# Computed conformers (isolated molecules, atoms numbered as in the SMILES, hydrogens last, machine-learned potential, ±0.1 kcal/mol)

## O/N=C\c1sncc1B(O)O

conformer	shape	energy above the lowest (kcal/mol)
1	H12-O1-N2-C3 180°; N2-C3-C4-S5 1°; C7-C8-B9-O10 -179°; C8-B9-O10-H15 -180°; C8-B9-O11-H16 -180°	0.00
2	H12-O1-N2-C3 -174°; N2-C3-C4-S5 124°; C7-C8-B9-O10 25°; C8-B9-O10-H15 -178°; C8-B9-O11-H16 8°; hydrogen bond O11-H···O1 1.82 Å	0.65
3	H12-O1-N2-C3 -176°; N2-C3-C4-S5 132°; C7-C8-B9-O10 -34°; C8-B9-O10-H15 176°; C8-B9-O11-H16 178°	6.16

16
O/N=C\c1sncc1B(O)O conformer 1, 0.00 kcal/mol
O 1.52 3.07 0.43
N 0.24 2.95 -0.12
C -0.12 1.72 -0.18
C 0.62 0.55 0.24
S 2.18 0.54 0.94
N 2.28 -1.08 1.11
C 1.17 -1.64 0.65
C 0.17 -0.77 0.14
B -1.17 -1.30 -0.42
O -2.10 -0.43 -0.93
O -1.35 -2.66 -0.37
H 1.67 4.02 0.42
H -1.10 1.57 -0.60
H 1.07 -2.71 0.69
H -2.90 -0.84 -1.25
H -2.18 -2.98 -0.73

16
O/N=C\c1sncc1B(O)O conformer 2, 0.65 kcal/mol
O 1.47 0.21 -1.89
N 0.38 -0.41 -2.53
C -0.71 -0.28 -1.86
C -0.94 0.43 -0.60
S -2.16 1.64 -0.57
N -2.02 1.96 1.03
C -1.10 1.17 1.55
C -0.43 0.27 0.67
B 0.65 -0.74 1.19
O 0.53 -1.10 2.50
O 1.65 -1.26 0.45
H 2.17 0.12 -2.54
H -1.55 -0.74 -2.36
H -0.89 1.24 2.60
H 1.24 -1.70 2.77
H 1.72 -0.83 -0.42

16
O/N=C\c1sncc1B(O)O conformer 3, 6.16 kcal/mol
O 1.60 0.08 -1.48
N 2.00 1.25 -0.83
C 1.56 1.32 0.36
C 0.74 0.33 1.07
S 1.15 -0.17 2.65
N -0.07 -1.25 2.81
C -0.78 -1.25 1.70
C -0.38 -0.37 0.66
B -1.15 -0.18 -0.68
O -1.77 -1.28 -1.20
O -1.23 1.07 -1.21
H 2.06 0.15 -2.33
H 1.88 2.20 0.90
H -1.63 -1.91 1.63
H -2.29 -1.13 -1.99
H -1.68 1.13 -2.05

## C=C[C@H](OC)S/C=C\C(=C)C

conformer	shape	energy above the lowest (kcal/mol)
1	C1-C2-C3-O4 2°; C2-C3-O4-C5 168°; C2-C3-S6-C7 64°; C3-S6-C7-C8 -175°; C7-C8-C9-C10 -179°	0.00
2	C1-C2-C3-O4 2°; C2-C3-O4-C5 169°; C2-C3-S6-C7 61°; C3-S6-C7-C8 -164°; C7-C8-C9-C10 -34°	0.69
3	C1-C2-C3-O4 -124°; C2-C3-O4-C5 170°; C2-C3-S6-C7 69°; C3-S6-C7-C8 -167°; C7-C8-C9-C10 -180°	1.39
4	C1-C2-C3-O4 137°; C2-C3-O4-C5 -62°; C2-C3-S6-C7 -176°; C3-S6-C7-C8 172°; C7-C8-C9-C10 179°	2.28
5	C1-C2-C3-O4 -129°; C2-C3-O4-C5 165°; C2-C3-S6-C7 -73°; C3-S6-C7-C8 -170°; C7-C8-C9-C10 -179°	2.52